Calculated positions (bohr), relaxed molecules. Atoms in the order of the SMILES, hydrogens last

C1: at (-3.804, -0.564, 4.169)
C2: at (-2.369, 0.601, 2.031)
O3: at (-3.230, 1.912, 0.389)
O4: at (0.114, -0.024, 2.166)
C5: at (1.602, 0.821, 0.116)
C6: at (1.408, -0.873, -2.158)
S7: at (-0.442, -3.268, -2.445)
C8: at (3.177, -0.161, -4.289)
F9: at (2.794, 2.288, -4.945)
F10: at (5.603, -0.343, -3.465)
H11: at (-3.778, -2.608, 3.942)
H12: at (-5.735, 0.120, 4.146)
H13: at (-2.897, -0.116, 5.956)
H14: at (3.551, 0.835, 0.777)
H15: at (1.068, 2.730, -0.443)
H16: at (2.937, -1.353, -5.944)

Bonds of each atom but hydrogen, with their lengths:
C1: C2 2.826, H11 2.057, H12 2.049, H13 2.053
C2: C1 2.826, O3 2.271, O4 2.564
O3: C2 2.271
O4: C2 2.564, C5 2.670
C5: O4 2.670, C6 2.842, H14 2.058, H15 2.060
C6: C5 2.842, S7 3.040, C8 2.860
S7: C6 3.040
C8: C6 2.860, F9 2.564, F10 2.569, H16 2.054
F9: C8 2.564
F10: C8 2.569

Double bonds: C2=O3, C6=S7

SMILES: CC(=O)OCC(=S)C(F)F


C1: at (2.381, 4.711, 7.140)
C2: at (0.206, 5.680, 6.132)
S3: at (-0.762, 4.047, 3.520)
C4: at (1.766, 2.018, 3.741)
C5: at (2.089, -0.017, 1.907)
N6: at (4.105, -1.521, 2.194)
C7: at (4.340, -3.355, 0.490)
C8: at (2.630, -3.707, -1.465)
C9: at (0.596, -2.046, -1.599)
C10: at (-1.378, -2.224, -3.602)
C11: at (-2.015, 0.187, -5.140)
C12: at (-4.817, -0.613, -5.084)
C13: at (-4.187, -2.276, -2.772)
N14: at (0.333, -0.197, 0.100)
C15: at (3.282, 2.600, 5.762)
H16: at (3.296, 5.478, 8.793)
H17: at (-0.875, 7.272, 6.796)
H18: at (5.961, -4.587, 0.705)
H19: at (2.865, -5.210, -2.827)
H20: at (-0.964, -3.800, -4.863)
H21: at (-1.694, 1.851, -3.971)
H22: at (-1.092, 0.420, -6.962)
H23: at (-5.299, -1.763, -6.721)
H24: at (-6.231, 0.857, -4.851)
H25: at (-5.092, -4.114, -2.602)
H26: at (-4.402, -1.222, -1.020)
H27: at (4.961, 1.532, 6.201)

Bonds of each atom but hydrogen, with their lengths:
C1: C2 2.586, C15 2.677, H16 2.039
C2: C1 2.586, S3 3.229, H17 2.036
S3: C2 3.229, C4 3.249
C4: S3 3.249, C5 2.758, C15 2.593
C5: C4 2.758, N6 2.532, N14 2.526
N6: C5 2.532, C7 2.514
C7: N6 2.514, C8 2.621, H18 2.047
C8: C7 2.621, C9 2.629, H19 2.042
C9: C8 2.629, C10 2.818, N14 2.525
C10: C9 2.818, C11 2.930, C13 2.930, H20 2.060
C11: C10 2.930, C12 2.915, H21 2.059, H22 2.056
C12: C11 2.915, C13 2.917, H23 2.058, H24 2.053
C13: C10 2.930, C12 2.917, H25 2.056, H26 2.056
N14: C5 2.526, C9 2.525
C15: C1 2.677, C4 2.593, H27 2.038

Aromatic bonds: C1:C2, C1:C15, C2:S3, S3:C4, C4:C15, C5:N6, C5:N14, N6:C7, C7:C8, C8:C9, C9:N14

SMILES: c1csc(-c2nccc(C3CCC3)n2)c1


N1: at (-5.969, 0.824, 10.115)
C2: at (-4.734, 1.024, 8.320)
C3: at (-3.207, 1.259, 6.091)
C4: at (-4.210, 2.375, 3.924)
C5: at (-2.722, 2.587, 1.775)
C6: at (-0.243, 1.698, 1.751)
C7: at (1.296, 1.829, -0.619)
C8: at (4.036, 2.631, -0.235)
O9: at (4.867, 4.058, 1.306)
O10: at (5.496, 1.455, -1.966)
C11: at (3.981, -0.152, -3.562)
C12: at (1.580, -0.671, -2.053)
C13: at (-0.738, -1.386, -3.589)
C14: at (-0.580, -3.973, -4.791)
O15: at (1.451, -3.946, -6.551)
C16: at (0.742, 0.600, 3.938)
C17: at (-0.721, 0.376, 6.097)
H18: at (-6.129, 3.069, 3.938)
H19: at (-3.494, 3.466, 0.098)
H20: at (0.466, 3.228, -1.901)
H21: at (3.567, 0.854, -5.312)
H22: at (5.082, -1.823, -3.992)
H23: at (1.975, -2.159, -0.671)
H24: at (-2.390, -1.353, -2.352)
H25: at (-1.046, 0.025, -5.067)
H26: at (-0.257, -5.405, -3.333)
H27: at (-2.360, -4.407, -5.742)
H28: at (1.534, -5.559, -7.370)
H29: at (2.678, -0.054, 3.967)
H30: at (0.049, -0.465, 7.790)

Bonds of each atom but hydrogen, with their lengths:
N1: C2 2.188
C2: N1 2.188, C3 2.712
C3: C2 2.712, C4 2.636, C17 2.638
C4: C3 2.636, C5 2.622, H18 2.041
C5: C4 2.622, C6 2.634, H19 2.045
C6: C5 2.634, C7 2.829, C16 2.638
C7: C6 2.829, C8 2.881, C12 2.896, H20 2.071
C8: C7 2.881, O9 2.259, O10 2.552
O9: C8 2.259
O10: C8 2.552, C11 2.725
C11: O10 2.725, C12 2.883, H21 2.061, H22 2.047
C12: C7 2.896, C11 2.883, C13 2.871, H23 2.069
C13: C12 2.871, C14 2.857, H24 2.064, H25 2.066
C14: C13 2.857, O15 2.688, H26 2.069, H27 2.064
O15: C14 2.688, H28 1.811
C16: C6 2.638, C17 2.618, H29 2.044
C17: C3 2.638, C16 2.618, H30 2.041

Double bond: C8=O9
Triple bond: N1#C2
Aromatic bonds: C3:C4, C3:C17, C4:C5, C5:C6, C6:C16, C16:C17

SMILES: N#Cc1ccc([C@H]2C(=O)OC[C@@H]2CCO)cc1


C1: at (3.832, -1.450, -3.042)
C2: at (1.866, -1.228, -0.982)
O3: at (0.728, -3.639, -0.703)
C4: at (-0.086, 0.756, -1.636)
C5: at (-1.893, 1.653, -0.096)
C6: at (-2.245, 0.821, 2.516)
O7: at (-1.285, -1.037, 3.494)
C8: at (-3.999, 2.392, 4.178)
O9: at (-5.177, 4.180, 3.409)
H10: at (4.784, 0.351, -3.337)
H11: at (2.934, -2.023, -4.804)
H12: at (5.226, -2.867, -2.531)
H13: at (2.773, -0.681, 0.794)
H14: at (-0.186, -3.576, 0.871)
H15: at (-0.002, 1.524, -3.536)
H16: at (-3.168, 3.115, -0.737)
H17: at (-4.102, 1.717, 6.144)

Bonds of each atom but hydrogen, with their lengths:
C1: C2 2.856, H10 2.058, H11 2.059, H12 2.052
C2: C1 2.856, O3 2.681, C4 2.859, H13 2.068
O3: C2 2.681, H14 1.821
C4: C2 2.859, C5 2.538, H15 2.051
C5: C4 2.538, C6 2.764, H16 2.043
C6: C5 2.764, O7 2.309, C8 2.882
O7: C6 2.309
C8: C6 2.882, O9 2.275, H17 2.081
O9: C8 2.275

Double bonds: C4=C5, C6=O7, C8=O9

SMILES: C[C@H](O)/C=C\C(=O)C=O


C1: at (-3.803, -4.502, -4.105)
C2: at (-2.219, -3.105, -2.710)
C3: at (-2.761, -2.372, -0.123)
C4: at (-1.224, -0.935, 1.301)
S5: at (-2.196, 0.148, 4.281)
C6: at (0.716, -0.008, 6.053)
C7: at (1.326, -0.064, 0.399)
O8: at (3.187, -1.344, 0.832)
C9: at (1.555, 2.384, -0.958)
C10: at (-0.512, 3.734, -1.506)
C11: at (4.182, 3.167, -1.655)
H12: at (-3.346, -5.026, -6.022)
H13: at (-5.588, -5.147, -3.346)
H14: at (-0.440, -2.491, -3.518)
H15: at (-4.529, -3.018, 0.687)
H16: at (2.094, 1.346, 5.356)
H17: at (1.500, -1.902, 5.992)
H18: at (0.211, 0.479, 7.985)
H19: at (-0.368, 5.510, -2.507)
H20: at (-2.374, 3.093, -0.967)
H21: at (5.069, 1.747, -2.851)
H22: at (4.158, 4.967, -2.647)
H23: at (5.358, 3.337, 0.026)

Bonds of each atom but hydrogen, with their lengths:
C1: C2 2.531, H12 2.039, H13 2.044
C2: C1 2.531, C3 2.743, H14 2.048
C3: C2 2.743, C4 2.541, H15 2.049
C4: C3 2.541, S5 3.316, C7 2.842
S5: C4 3.316, C6 3.412
C6: S5 3.412, H16 2.054, H17 2.051, H18 2.055
C7: C4 2.842, O8 2.300, C9 2.808
O8: C7 2.300
C9: C7 2.808, C10 2.529, C11 2.828
C10: C9 2.529, H19 2.044, H20 2.042
C11: C9 2.828, H21 2.058, H22 2.055, H23 2.059

Double bonds: C1=C2, C3=C4, C7=O8, C9=C10

SMILES: C=C/C=C(/SC)C(=O)C(=C)C


C1: at (-3.348, -2.082, -3.132)
C2: at (-0.608, -2.796, -2.617)
C3: at (0.188, -2.034, 0.017)
N4: at (2.881, -2.352, 0.601)
C5: at (3.311, 0.122, 1.206)
O6: at (5.120, 1.239, 2.006)
C7: at (0.576, 0.832, 0.502)
S8: at (-1.292, 2.060, 3.044)
C9: at (0.222, 5.097, 3.368)
H10: at (-3.630, -0.052, -2.925)
H11: at (-4.616, -3.023, -1.811)
H12: at (-3.905, -2.613, -5.037)
H13: at (0.652, -1.882, -3.974)
H14: at (-0.351, -4.832, -2.836)
H15: at (-1.037, -2.895, 1.442)
H16: at (3.923, -3.904, 0.958)
H17: at (0.423, 2.000, -1.188)
H18: at (-0.051, 6.223, 1.671)
H19: at (2.225, 4.853, 3.748)
H20: at (-0.680, 6.037, 4.955)

Bonds of each atom but hydrogen, with their lengths:
C1: C2 2.878, H10 2.060, H11 2.059, H12 2.055
C2: C1 2.878, C3 2.855, H13 2.065, H14 2.064
C3: C2 2.855, N4 2.774, C7 2.933, H15 2.067
N4: C3 2.774, C5 2.583, H16 1.903
C5: N4 2.583, O6 2.272, C7 2.912
O6: C5 2.272
C7: C3 2.933, C5 2.912, S8 3.385, H17 2.060
S8: C7 3.385, C9 3.409
C9: S8 3.409, H18 2.055, H19 2.053, H20 2.053

Double bond: C5=O6

SMILES: CC[C@H]1NC(=O)[C@@H]1SC